Relaxed molecules: calculated positions (pm); atoms in the order of the SMILES, hydrogens last

CC#CC[C@H](CN)B(O)O:

Bonds of each atom but hydrogen, with their lengths:
C1: C2 146.1, H11 108.8, H12 108.8, H13 108.8
C2: C1 146.1, C3 120.9
C3: C2 120.9, C4 146.4
C4: C3 146.4, C5 153.6, H14 109.3, H15 108.7
C5: C4 153.6, C6 153.0, B8 159.0, H16 109.9
C6: C5 153.0, N7 147.3, H17 109.3, H18 109.3
N7: C6 147.3, H19 101.1, H20 101.3
B8: C5 159.0, O9 135.7, O10 136.7
O9: B8 135.7, H21 97.8
O10: B8 136.7, H22 96.0

Triple bond: C2#C3

Angles: C1–C2–C3 179°, C2–C3–C4 178°, C3–C4–C5 113°, C4–C5–C6 111°, C4–C5–B8 112°, C6–C5–B8 112°, C5–C6–N7 110°, C5–B8–O9 122°, C5–B8–O10 119°, O9–B8–O10 119°

atom x y z
C1 281.9 295.8 39.6
C2 209.0 179.5 -10.5
C3 149.6 83.4 -53.5
C4 74.3 -31.4 -104.4
C5 -64.8 -45.1 -40.8
C6 -54.1 -68.4 110.0
N7 -188.0 -68.9 171.4
B8 -153.5 -156.0 -112.4
O9 -257.3 -216.8 -49.6
O10 -124.1 -189.8 -241.5
H11 244.1 387.3 -5.6
H12 271.6 304.6 147.6
H13 387.9 287.8 16.2
H14 131.5 -122.8 -86.5
H15 63.8 -22.9 -212.3
H16 -116.3 50.9 -54.9
H17 -9.6 -166.5 128.5
H18 12.2 6.3 154.3
H19 -182.0 -94.6 269.0
H20 -226.9 24.6 168.5
H21 -263.8 -181.1 41.2
H22 -185.4 -256.0 -274.3

N#Cc1ccc(/C=C/C(=O)CC2CC2)cc1:

Bonds of each atom but hydrogen, with their lengths:
N1: C2 115.9
C2: N1 115.9, C3 143.3
C3: C2 143.3, C4 139.4, C16 139.9
C4: C3 139.4, C5 138.8, H17 108.0
C5: C4 138.8, C6 139.7, H18 108.1
C6: C5 139.7, C7 146.2, C15 140.1
C7: C6 146.2, C8 134.0, H19 108.5
C8: C7 134.0, C9 148.9, H20 108.2
C9: C8 148.9, O10 121.4, C11 151.2
O10: C9 121.4
C11: C9 151.2, C12 149.9, H21 109.4, H22 109.7
C12: C11 149.9, C13 150.1, C14 149.8, H23 108.0
C13: C12 150.1, C14 150.6, H24 108.0, H25 107.9
C14: C12 149.8, C13 150.6, H26 108.0, H27 107.9
C15: C6 140.1, C16 138.2, H28 108.1
C16: C3 139.9, C15 138.2, H29 108.0

Double bonds: C7=C8, C9=O10
Triple bond: N1#C2
Aromatic bonds: C3:C4, C3:C16, C4:C5, C5:C6, C6:C15, C15:C16

Angles: N1–C2–C3 180°, C2–C3–C4 120°, C2–C3–C16 120°, C4–C3–C16 120°, C3–C4–C5 119°, C4–C5–C6 121°, C5–C6–C7 119°, C5–C6–C15 119°, C7–C6–C15 123°, C6–C7–C8 127°, C7–C8–C9 120°, C8–C9–O10 122°, C8–C9–C11 116°, O10–C9–C11 122°, C9–C11–C12 114°, C11–C12–C13 119°, C11–C12–C14 119°, C13–C12–C14 60°, C12–C13–C14 60°, C12–C14–C13 60°, C6–C15–C16 121°, C3–C16–C15 120°

atom x y z
N1 637.5 52.3 -392.8
C2 532.3 48.9 -344.3
C3 402.3 44.0 -284.3
C4 290.3 84.1 -357.0
C5 164.9 78.7 -297.8
C6 148.8 33.2 -166.7
C7 13.9 28.8 -110.4
C8 -22.1 -22.3 8.1
C9 -164.6 -19.1 51.1
O10 -251.3 30.7 -17.8
C11 -194.4 -83.5 184.6
C12 -336.6 -66.6 229.0
C13 -369.7 -80.7 374.7
C14 -373.6 54.7 308.8
C15 262.5 -6.2 -94.9
C16 388.0 -1.0 -152.6
H17 301.9 119.1 -458.5
H18 77.9 109.8 -353.9
H19 -65.4 70.6 -171.5
H20 49.4 -67.6 75.5
H21 -125.7 -41.8 258.9
H22 -167.5 -189.5 175.9
H23 -410.7 -101.4 158.5
H24 -288.4 -100.9 442.8
H25 -463.6 -126.8 401.3
H26 -294.7 124.4 332.9
H27 -470.0 99.7 290.7
H28 252.9 -40.3 7.2
H29 475.5 -31.2 -97.0

O=[N+]([O-])c1ccc(/C=C/C=C\C=C/CCO)cc1:

Bonds of each atom but hydrogen, with their lengths:
O1: N2 122.2
N2: O1 122.2, O3 122.4, C4 146.5
O3: N2 122.4
C4: N2 146.5, C5 138.4, C18 138.8
C5: C4 138.4, C6 138.7, H19 107.8
C6: C5 138.7, C7 140.1, H20 108.1
C7: C6 140.1, C8 146.0, C17 140.2
C8: C7 146.0, C9 134.8, H21 108.4
C9: C8 134.8, C10 144.3, H22 108.2
C10: C9 144.3, C11 135.2, H23 108.4
C11: C10 135.2, C12 145.0, H24 108.2
C12: C11 145.0, C13 134.7, H25 108.2
C13: C12 134.7, C14 149.6, H26 108.4
C14: C13 149.6, C15 152.8, H27 108.8, H28 109.2
C15: C14 152.8, O16 141.6, H29 109.5, H30 108.7
O16: C15 141.6, H31 96.1
C17: C7 140.2, C18 138.4, H32 108.0
C18: C4 138.8, C17 138.4, H33 107.9

Double bonds: O1=N2, C8=C9, C10=C11, C12=C13
Aromatic bonds: C4:C5, C4:C18, C5:C6, C6:C7, C7:C17, C17:C18

Angles: O1–N2–O3 125°, O1–N2–C4 118°, O3–N2–C4 118°, N2–C4–C5 119°, N2–C4–C18 119°, C5–C4–C18 122°, C4–C5–C6 118°, C5–C6–C7 121°, C6–C7–C8 118°, C6–C7–C17 118°, C8–C7–C17 123°, C7–C8–C9 127°, C8–C9–C10 122°, C9–C10–C11 126°, C10–C11–C12 126°, C11–C12–C13 125°, C12–C13–C14 127°, C13–C14–C15 111°, C14–C15–O16 112°, C7–C17–C18 121°, C4–C18–C17 119°

atom x y z
O1 -142.7 -670.9 307.1
N2 -190.2 -596.5 222.6
O3 -287.1 -623.2 152.8
C4 -126.8 -465.8 203.5
C5 -17.2 -432.4 281.2
C6 42.1 -308.5 261.9
C7 -6.4 -218.6 166.0
C8 61.2 -90.1 150.5
C9 29.7 7.1 62.6
C10 103.7 130.8 55.2
C11 80.2 233.5 -29.5
C12 -24.6 238.1 -129.6
C13 -48.2 341.1 -213.2
C14 30.2 468.2 -222.6
C15 131.9 461.3 -336.4
O16 231.4 363.4 -312.8
C17 -117.6 -256.4 89.5
C18 -178.2 -379.5 107.7
H19 19.7 -502.2 354.6
H20 127.7 -280.6 321.8
H21 145.1 -73.2 217.1
H22 -53.4 -6.9 -5.3
H23 186.2 140.7 124.8
H24 146.1 319.1 -23.3
H25 -89.8 152.1 -137.7
H26 -129.2 330.0 -284.4
H27 83.3 489.5 -130.0
H28 -37.7 551.5 -241.8
H29 80.5 442.4 -431.2
H30 184.6 556.0 -345.1
H31 187.0 279.1 -300.0
H32 -157.6 -189.3 14.9
H33 -263.8 -409.6 49.4